**Bond lengths and angles, computed (isolated molecules, atoms numbered as in the SMILES, hydrogens last)**

**O=CN(CS)CC(F)(F)F**

bond: length (Å)
- O1=C2: 1.210
- C2-N3: 1.367
- N3-C4: 1.445
- C4-S5: 1.818
- N3-C6: 1.438
- C6-C7: 1.514
- C7-F8: 1.335
- C7-F9: 1.333
- C7-F10: 1.337

angle: value (degrees)
- O1-C2-N3: 124.1
- C2-N3-C4: 117.9
- C2-N3-C6: 120.3
- C4-N3-C6: 119.2
- N3-C4-S5: 113.6
- N3-C6-C7: 112.5
- C6-C7-F8: 110.1
- C6-C7-F9: 111.6
- C6-C7-F10: 112.1
- F8-C7-F9: 107.9
- F8-C7-F10: 107.7
- F9-C7-F10: 107.4

**O=CN(CS)CC(F)F**

bond: length (Å)
- O1=C2: 1.213
- C2-N3: 1.360
- N3-C4: 1.438
- C4-S5: 1.819
- N3-C6: 1.446
- C6-C7: 1.509
- C7-F8: 1.364
- C7-F9: 1.354

angle: value (degrees)
- O1-C2-N3: 124.1
- C2-N3-C4: 121.2
- C2-N3-C6: 118.7
- C4-N3-C6: 120.0
- N3-C4-S5: 114.6
- N3-C6-C7: 110.9
- C6-C7-F8: 109.6
- C6-C7-F9: 109.2
- F8-C7-F9: 107.3